Computed effects of one substituent (gas phase, 298.15 K, from a machine-learned potential, ±3 kJ/mol)

**Bond dissociation enthalpy**

| substituent | molecule | product | bond dissociation enthalpy (kJ/mol) |
| --- | --- | --- | --- |
| carboxymethyl | CC(=O)OCN(C)C(=O)CCC(=O)O | CC(=O)O[CH]N(C)C(=O)CCC(=O)O + [H] | 402.9 |
| ethynyl | C#CCC(=O)N(C)COC(C)=O | C#CCC(=O)N(C)[CH]OC(C)=O + [H] | 404.0 |
| hydroxy | CC(=O)OCN(C)C(=O)CO | CC(=O)O[CH]N(C)C(=O)CO + [H] | 404.9 |
| mercapto | CC(=O)OCN(C)C(=O)CS | CC(=O)O[CH]N(C)C(=O)CS + [H] | 406.3 |
| cyclopropyl | CC(=O)OCN(C)C(=O)CC1CC1 | CC(=O)O[CH]N(C)C(=O)CC1CC1 + [H] | 407.1 |
| methyl | CCC(=O)N(C)COC(C)=O | CCC(=O)N(C)[CH]OC(C)=O + [H] | 407.2 |
| chloro | CC(=O)OCN(C)C(=O)CCl | CC(=O)O[CH]N(C)C(=O)CCl + [H] | 411.7 |
| phenyl | CC(=O)OCN(C)C(=O)Cc1ccccc1 | CC(=O)O[CH]N(C)C(=O)Cc1ccccc1 + [H] | 413.1 |

| substituent | molecule | product | bond dissociation enthalpy (kJ/mol) |
| --- | --- | --- | --- |
| dihydroxyboryl | N#CC(O)(Cc1ccc(F)cc1)B(O)O | N#C[C](O)B(O)O + [CH2]c1ccc(F)cc1 | 248.3 |
| 2-thienyl | N#CC(O)(Cc1ccc(F)cc1)c1cccs1 | N#C[C](O)c1cccs1 + [CH2]c1ccc(F)cc1 | 250.2 |
| methoxycarbonyl | COC(=O)C(O)(C#N)Cc1ccc(F)cc1 | COC(=O)[C](O)C#N + [CH2]c1ccc(F)cc1 | 252.8 |
| cyano | N#CC(O)(C#N)Cc1ccc(F)cc1 | N#C[C](O)C#N + [CH2]c1ccc(F)cc1 | 259.1 |
| H | N#CC(O)Cc1ccc(F)cc1 | N#C[CH]O + [CH2]c1ccc(F)cc1 | 282.2 |
| difluoromethyl | N#CC(O)(Cc1ccc(F)cc1)C(F)F | N#C[C](O)C(F)F + [CH2]c1ccc(F)cc1 | 292.7 |

**Deprotonation enthalpy**

| substituent | molecule | product | deprotonation enthalpy (kJ/mol) |
| --- | --- | --- | --- |
| nitro | CC(=O)NC(NC(=O)c1ccccc1)[N+](=O)[O-] | CC(=O)N[C-](NC(=O)c1ccccc1)[N+](=O)[O-] | 1415.1 |
| formyl | CC(=O)NC(C=O)NC(=O)c1ccccc1 | CC(=O)N[C-](C=O)NC(=O)c1ccccc1 | 1439.5 |
| acetyl | CC(=O)NC(NC(=O)c1ccccc1)C(C)=O | CC(=O)N[C-](NC(=O)c1ccccc1)C(C)=O | 1462.8 |
| methylsulfonyl | CC(=O)NC(NC(=O)c1ccccc1)S(C)(=O)=O | CC(=O)N[C-](NC(=O)c1ccccc1)S(C)(=O)=O | 1463.4 |
| carboxy | CC(=O)NC(NC(=O)c1ccccc1)C(=O)O | CC(=O)N[C-](NC(=O)c1ccccc1)C(=O)O | 1465.6 |
| cyano | CC(=O)NC(C#N)NC(=O)c1ccccc1 | CC(=O)N[C-](C#N)NC(=O)c1ccccc1 | 1476.1 |
| methoxycarbonyl | COC(=O)C(NC(C)=O)NC(=O)c1ccccc1 | COC(=O)[C-](NC(C)=O)NC(=O)c1ccccc1 | 1491.8 |
| carbamoyl | CC(=O)NC(NC(=O)c1ccccc1)C(N)=O | CC(=O)N[C-](NC(=O)c1ccccc1)C(N)=O | 1492.3 |